**Bond dissociation enthalpies (computed, isolated molecules, 298.15 K, ±0.5 kcal/mol)**

**NC(CBr)CC=O**

| bond | radicals formed | bond dissociation enthalpy (kcal/mol) |
| --- | --- | --- |
| N-H | [NH]C(CBr)CC=O + hydrogen atom ([H]) | 101.3 |
| C-H | NC([CH]Br)CC=O + hydrogen atom ([H]) | 99.5 |
| C-H | NC([CH]C=O)CBr + hydrogen atom ([H]) | 92.4 |
| C-H | NC(CBr)C[C]=O + hydrogen atom ([H]) | 89.5 |
| C-H | N[C](CBr)CC=O + hydrogen atom ([H]) | 87.2 |
| C-C | [CH2]C(N)CBr + formyl radical ([CH]=O) | 84.6 |
| C-N | amino radical ([NH2]) + O=CC[CH]CBr | 84.6 |
| C-C | N[CH]CC=O + [CH2]Br | 83.0 |
| C-Br | [CH2]C(N)CC=O + bromine atom ([Br]) | 71.7 |
| C-C | N[CH]CBr + [CH2]C=O | 71.0 |

**CC=CC(=O)CCCO**

| bond | radicals formed | bond dissociation enthalpy (kcal/mol) |
| --- | --- | --- |
| C-H | CC=[C]C(=O)CCCO + hydrogen atom ([H]) | 109.8 |
| C-H | C[C]=CC(=O)CCCO + hydrogen atom ([H]) | 107.3 |
| O-H | CC=CC(=O)CCC[O] + hydrogen atom ([H]) | 104.8 |
| C-C | methyl radical ([CH3]) + [CH]=CC(=O)CCCO | 102.4 |
| C-H | CC=CC(=O)C[CH]CO + hydrogen atom ([H]) | 98.5 |
| C-C | [CH]=CC + O=[C]CCCO | 97.5 |
| C-O | [CH2]CCC(=O)C=CC + hydroxyl radical ([OH]) | 95.5 |
| C-H | CC=CC(=O)CC[CH]O + hydrogen atom ([H]) | 92.5 |
| C-H | CC=CC(=O)[CH]CCO + hydrogen atom ([H]) | 91.9 |
| C-C | [CH2]CC(=O)C=CC + [CH2]O | 87.6 |
| C-H | [CH2]C=CC(=O)CCCO + hydrogen atom ([H]) | 85.3 |
| C-C | [CH2]C(=O)C=CC + [CH2]CO | 85.2 |
| C-C | CC=C[C]=O + [CH2]CCO | 84.6 |

**C=CC(=O)OCC1CO1**

| bond | radicals formed | bond dissociation enthalpy (kcal/mol) |
| --- | --- | --- |
| C-H | C=[C]C(=O)OCC1CO1 + hydrogen atom ([H]) | 112.5 |
| C-H | [CH]=CC(=O)OCC1CO1 + hydrogen atom ([H]) | 112.4 |
| C-C | vinyl radical ([CH]=C) + O=[C]OCC1CO1 | 105.2 |
| C-H | C=CC(=O)OC[C]1CO1 + hydrogen atom ([H]) | 103.6 |
| C-H | C=CC(=O)OCC1[CH]O1 + hydrogen atom ([H]) | 103.5 |
| C-O | C=C[C]=O + [O]CC1CO1 | 100.0 |
| C-H | C=CC(=O)O[CH]C1CO1 + hydrogen atom ([H]) | 95.7 |
| C-C | [CH2]OC(=O)C=C + [CH]1CO1 | 94.4 |
| C-O | C=CC([O])=O + [CH2]C1CO1 | 86.4 |

**O=C(O)COS(=O)(=O)O**

| bond | radicals formed | bond dissociation enthalpy (kcal/mol) |
| --- | --- | --- |
| O-H | [O]C(=O)COS(=O)(=O)O + hydrogen atom ([H]) | 115.5 |
| O-H | [O]S(=O)(=O)OCC(=O)O + hydrogen atom ([H]) | 114.8 |
| C-O | O=[C]COS(=O)(=O)O + hydroxyl radical ([OH]) | 112.2 |
| O-S | O=C(O)CO[S](=O)=O + hydroxyl radical ([OH]) | 96.4 |
| C-C | O=[C]O + [CH2]OS(=O)(=O)O | 94.6 |
| C-H | O=C(O)[CH]OS(=O)(=O)O + hydrogen atom ([H]) | 93.8 |
| O-S | [O]CC(=O)O + O=[S](=O)O | 88.1 |
| C-O | [CH2]C(=O)O + [O]S(=O)(=O)O | 86.3 |